Relaxed molecules, calculated positions (Å). Atoms in no particular order

32
C14H17N
C 1.640 -1.594 -2.343
H -2.328 0.113 6.037
H 1.934 1.032 -1.633
C 1.072 1.857 -4.805
C 1.116 -0.534 -4.516
C 0.532 -0.853 -0.221
H -3.118 -0.897 4.811
H 1.510 -2.726 -0.601
C -2.041 1.403 3.713
H 0.925 2.723 -5.435
N -1.411 0.187 4.167
C 1.620 0.902 -2.659
H -1.568 -1.393 5.514
H -0.404 -1.528 3.608
H 0.656 0.442 -6.367
C -0.765 -0.581 3.225
H 0.626 -2.038 1.510
C 0.921 0.576 -5.328
H -2.426 1.944 4.574
C 0.254 -1.115 1.076
C 1.449 -0.392 -3.164
H -0.885 0.672 1.516
H -1.311 2.031 3.208
C 1.430 2.014 -3.471
H 1.000 -1.529 -4.927
H -2.869 1.207 3.019
C 1.270 -1.771 -1.057
H 1.574 3.005 -3.062
C -0.515 -0.254 1.937
H 2.103 -2.434 -2.847
C -2.151 -0.537 5.181
H 0.162 0.064 -0.662

SMILES: CN(C)/C=C/C=C/C=C\c1ccccc1

---

23
C9H13F
F 1.600 3.801 -1.601
C -2.479 -1.740 0.365
H 0.221 2.708 -0.631
C 1.284 2.923 -0.563
C 1.678 0.443 -0.732
C -1.304 -1.327 0.843
H -0.425 -1.464 2.792
H 1.481 3.458 0.367
C -1.138 -0.838 2.251
H 2.417 -0.351 -0.793
H 3.195 1.879 -0.691
H -0.738 0.178 2.258
C -0.080 -1.277 -1.466
C 2.127 1.702 -0.671
C -0.065 -1.294 0.024
C 0.282 -0.013 -0.719
H -0.493 0.741 -0.694
H -2.585 -2.109 -0.645
H -1.034 -1.288 -1.970
H 0.717 -1.787 -1.985
H 0.791 -1.775 0.486
H -2.082 -0.847 2.791
H -3.366 -1.722 0.984

SMILES: C=C(C)[C@H]1C[C@@H]1/C=C\CF

---

18
C10H8
C 1.694 1.965 1.274
C 1.334 -0.405 0.780
C -3.441 -2.293 -2.394
C -1.203 -2.421 -1.022
C 1.338 3.339 1.210
H 2.600 1.714 1.811
C 1.055 4.513 1.171
H 0.058 1.262 0.174
H -4.345 -2.243 -2.949
C -2.412 -2.341 -1.763
C 0.959 0.987 0.704
C -0.576 -1.340 -0.515
H 1.047 -2.438 0.375
H 0.799 5.542 1.130
C 0.651 -1.440 0.238
H 2.244 -0.626 1.324
H -1.015 -0.366 -0.683
H -0.784 -3.408 -0.867

SMILES: C#C/C=C/C=C\C=C\C#C

---

19
C8H10O
H -1.692 0.102 0.335
H 1.106 3.172 -1.731
C 1.045 -0.671 0.550
H -1.981 -1.898 2.636
C 0.959 2.108 -1.701
C 0.595 -0.073 -1.952
H 0.203 0.735 1.936
H 2.055 -0.584 0.953
O 1.145 1.515 -0.490
H -3.268 -1.399 1.408
C 0.921 0.180 -0.660
H 0.360 -1.037 -2.365
H 0.901 -1.708 0.246
C -2.257 -1.302 1.775
C -1.384 -0.479 1.198
C 0.033 -0.304 1.646
H 0.421 1.380 -3.674
C 0.622 1.188 -2.635
H 0.218 -0.923 2.525

SMILES: C=CCCc1ccco1

---

19
C6H7F3O2S
C -0.384 -0.981 0.786
C -0.858 -1.475 -0.565
H 1.985 2.633 -2.299
F -0.745 -2.615 3.809
F -0.858 -0.495 3.443
C -0.004 0.570 -1.835
S 0.691 1.552 -0.579
O -0.737 -1.950 1.761
H -0.854 -0.021 1.012
C -0.605 -0.631 -1.745
H 0.699 -0.836 0.763
C 1.246 2.951 -1.569
H 0.075 1.016 -2.819
O -1.430 -2.537 -0.681
H 1.705 3.651 -0.877
H -0.973 -1.073 -2.661
H 0.403 3.432 -2.058
F 0.986 -1.538 3.110
C -0.345 -1.652 3.005

SMILES: CS/C=C\C(=O)COC(F)(F)F

---

22
C10H10O2
O 0.682 1.454 0.554
O 0.899 0.065 2.306
H 0.505 -2.320 0.933
C -0.924 -2.809 -0.635
H 3.139 1.942 1.235
H -1.304 2.482 -0.975
H -1.111 0.530 0.967
H -2.350 -2.398 -2.348
C -1.514 0.576 -1.988
H -1.101 -3.860 -0.461
C -1.096 -0.768 -1.634
C -0.446 0.679 0.116
C 1.270 1.030 1.688
H 0.918 -0.516 -0.984
C -0.072 -0.664 -0.535
H -2.091 0.848 -2.858
C -1.127 1.417 -1.011
C -0.112 -2.018 0.102
C 2.426 1.911 2.056
H 2.073 2.926 2.223
H 2.901 1.528 2.952
C -1.566 -2.033 -1.704

SMILES: CC(=O)O[C@H]1C=CC2=CC=C[C@@H]21

---

19
C6H10N2O
N 1.345 -0.876 0.216
H -4.466 2.285 -1.599
C -2.618 1.549 -1.201
H 0.291 0.428 1.442
H 3.019 -3.187 1.189
N -3.634 2.492 -1.074
H -1.780 1.714 0.720
C -0.618 0.331 -0.487
C 3.290 -2.224 0.758
H -0.551 -0.121 -1.472
H 4.254 -1.933 1.163
C -1.710 1.248 -0.257
O 2.236 -0.725 2.296
H -2.554 1.092 -2.180
H 1.422 -1.306 -0.688
C 0.296 0.016 0.443
C 2.262 -1.204 1.178
H -3.849 2.753 -0.126
H 3.364 -2.333 -0.322

SMILES: CC(=O)N/C=C/C=C/N

---

26
C9H12N2O3
H -0.602 0.215 -1.477
C 3.366 0.333 -0.791
O -3.349 0.647 -1.527
H -0.430 1.303 0.773
H -0.844 -1.344 -0.696
C 3.905 -0.827 -0.246
C 1.989 0.469 -0.917
C -0.360 -0.373 -0.588
H 4.977 -0.936 -0.149
C 1.682 -1.709 0.042
C 3.060 -1.850 0.169
C 1.131 -0.550 -0.502
H -2.400 2.148 1.841
H -3.373 -0.820 -0.282
H 3.471 -2.756 0.589
C -0.894 0.322 0.663
H 4.018 1.131 -1.119
H 1.572 1.372 -1.345
N -2.761 1.265 -0.649
O -3.105 -0.692 0.640
H -0.649 -0.264 1.549
N -2.816 1.229 1.818
C -2.404 0.489 0.693
H -3.823 1.287 1.875
H 1.026 -2.508 0.364
O -2.389 2.419 -0.727

SMILES: N[C@](O)(CCc1ccccc1)[N+](=O)[O-]